## Computed geometry and vibrations (gas phase, Å, at the energy minimum)

### OCC/C=N/O, C3H7NO2

13
OCC/C=N/O
H -2.627 -1.279 1.415
H -1.058 -0.140 -1.420
C 0.399 1.039 -1.025
H -0.223 1.772 -0.504
H 1.775 0.797 0.606
O -1.707 -1.354 1.675
H 1.767 -0.541 -0.526
H 0.624 -1.158 1.733
N -1.047 -0.585 0.707
H 1.133 1.582 -1.618
C 1.121 0.171 -0.007
O -0.369 0.285 -1.940
C 0.211 -0.589 0.903

Harmonic vibrations (cm^-1): 126, 153, 204, 287, 358, 383, 463, 526, 640, 838, 909, 944, 988, 1032, 1084, 1114, 1223, 1259, 1292, 1388, 1404, 1442, 1448, 1467, 1512, 1706, 3024, 3032, 3073, 3108, 3120, 3794, 3847
Zero-point energy: 282.3 kJ/mol
Entropy at 298.15 K (vibrations below 60 cm^-1 counted as 60): 336.0 J/(mol K)
Rotational constants (GHz): 7.103, 2.170, 1.771

### OCC/C=N\O, C3H7NO2

13
OCC/C=N\O
O -0.265 -1.447 -1.155
N -0.099 -0.055 1.915
H 0.326 1.834 -0.749
H 0.862 -1.614 2.288
C -0.444 -0.062 -1.374
C 0.327 0.808 -0.383
O 0.803 -1.063 1.504
H -0.092 0.153 -2.383
C -0.286 0.798 0.984
H -0.987 1.575 1.262
H -1.509 0.191 -1.332
H 1.359 0.462 -0.335
H 0.006 -1.581 -0.242

Harmonic vibrations (cm^-1): 62, 156, 241, 291, 345, 425, 463, 594, 661, 834, 887, 898, 967, 1012, 1118, 1126, 1236, 1257, 1331, 1360, 1377, 1382, 1465, 1482, 1533, 1710, 3006, 3060, 3082, 3117, 3181, 3787, 3844
Zero-point energy: 282.8 kJ/mol
Entropy at 298.15 K (vibrations below 60 cm^-1 counted as 60): 338.5 J/(mol K)
Rotational constants (GHz): 5.607, 2.874, 2.155